Calculated positions (Å) and forces (eV/Å, ±0.009), distorted molecules. Atoms in the order of the SMILES, hydrogens last

O=C1OC[C@@H](c2ccc(Cl)cc2)[C@@H]1[C@H]1CO1:

Energy above the relaxed shape: 0.851 eV

Positions:
O1 -2.072 1.417 2.983
C2 -1.177 1.316 2.196
O3 -0.116 2.155 2.203
C4 0.853 1.759 1.222
C5 0.091 0.901 0.216
C6 0.933 -0.070 -0.563
C7 1.750 -1.003 0.080
C8 2.514 -1.906 -0.646
C9 2.456 -1.882 -2.033
Cl10 3.407 -3.005 -2.943
C11 1.649 -0.971 -2.698
C12 0.893 -0.071 -1.955
C13 -0.987 0.270 1.105
C14 -2.211 -0.109 0.321
C15 -3.588 0.160 0.730
O16 -3.076 1.198 -0.367
H17 1.273 2.660 0.787
H18 1.643 1.197 1.720
H19 -0.422 1.566 -0.482
H20 1.798 -1.033 1.161
H21 3.149 -2.624 -0.146
H22 1.615 -0.968 -3.777
H23 0.260 0.641 -2.470
H24 -0.592 -0.624 1.599
H25 -2.041 -0.930 -0.369
H26 -4.374 -0.469 0.333
H27 -3.770 0.646 1.676

Forces:
O1 0.011 -0.051 -0.021
C2 -0.014 0.085 0.050
O3 -0.025 -0.027 -0.006
C4 0.016 -0.006 0.007
C5 0.090 0.003 -0.054
C6 -0.004 -0.001 0.024
C7 -0.018 0.014 -0.005
C8 0.039 -0.048 0.056
C9 0.011 -0.008 -0.041
Cl10 -0.014 0.013 0.008
C11 0.020 -0.016 0.002
C12 -0.007 0.024 -0.025
C13 -0.274 0.417 -0.321
C14 -1.515 1.723 -0.574
C15 0.744 1.615 -1.650
O16 1.101 -4.021 2.818
H17 -0.003 0.001 -0.013
H18 0.014 -0.004 0.021
H19 -0.035 -0.026 0.029
H20 0.007 -0.001 0.000
H21 -0.026 0.025 -0.023
H22 -0.005 0.004 0.006
H23 -0.005 -0.001 0.007
H24 -0.058 -0.068 -0.041
H25 -0.125 0.359 -0.257
H26 0.060 0.017 0.018
H27 0.014 -0.021 -0.017

CC(=O)N/N=C/C=C/Cl:

Energy above the relaxed shape: 4.400 eV

Positions:
C1 -0.547 2.189 -1.963
C2 -0.213 0.796 -2.474
O3 0.200 0.669 -3.492
N4 -0.072 -0.370 -1.459
N5 0.098 0.043 -0.279
C6 0.193 -0.955 0.561
C7 -0.014 -0.858 2.153
C8 0.220 -1.885 3.015
Cl9 0.042 -1.795 4.714
H10 -1.421 1.889 -1.165
H11 0.203 2.583 -1.123
H12 -0.643 2.889 -2.596
H13 0.376 -1.264 -1.668
H14 0.315 -2.002 0.399
H15 -0.403 0.318 2.604
H16 0.792 -2.939 2.775

Forces:
C1 -0.284 -6.302 10.540
C2 -0.134 0.789 9.326
O3 2.926 -2.087 -10.266
N4 -0.722 1.909 -5.865
N5 -0.855 -1.414 6.247
C6 -0.191 1.549 5.087
C7 -0.127 3.416 -0.904
C8 1.820 -1.718 -1.506
Cl9 -0.291 0.306 0.239
H10 1.272 1.673 -2.189
H11 -1.044 -1.267 -1.993
H12 -1.350 4.483 -4.966
H13 -0.381 0.423 -0.992
H14 0.017 -0.710 -1.413
H15 1.149 -3.941 -1.346
H16 -1.805 2.888 0.001

O=C[C@@H]1CC[C@H]1c1ccncc1:

Energy above the relaxed shape: 9.352 eV

Positions:
O1 -2.415 -1.533 -0.935
C2 -1.369 -1.526 -1.648
C3 -0.169 -1.218 -1.118
C4 0.921 -2.219 -0.858
C5 1.414 -1.518 0.347
C6 0.220 -0.756 0.096
C7 0.040 0.763 0.468
C8 0.935 1.427 1.192
C9 0.601 2.687 1.463
N10 -0.378 3.635 1.241
C11 -1.415 2.841 0.774
C12 -1.366 1.475 0.534
H13 -1.422 -1.788 -2.749
H14 0.400 -0.176 -1.910
H15 0.358 -3.097 -0.523
H16 1.505 -2.381 -1.822
H17 1.732 -2.020 0.983
H18 2.189 -0.896 0.047
H19 -0.788 -1.479 0.747
H20 1.881 1.176 1.287
H21 1.473 3.472 1.689
H22 -2.167 3.312 0.756
H23 -2.304 0.856 0.112

Forces:
O1 2.210 -0.113 -2.020
C2 -7.180 -1.003 -0.599
C3 6.785 3.943 -5.514
C4 0.354 -3.928 -4.082
C5 -2.508 7.526 -11.280
C6 -7.172 3.724 9.906
C7 -5.619 -2.192 0.814
C8 -2.628 0.111 -1.290
C9 3.882 10.252 1.601
N10 -0.166 -5.570 -0.600
C11 9.050 -5.537 0.984
C12 1.171 -2.783 -2.662
H13 -0.023 0.133 1.049
H14 -1.499 -2.949 1.104
H15 0.542 -0.438 -0.388
H16 -0.181 -0.460 1.706
H17 3.797 -7.743 11.141
H18 1.993 1.219 -0.656
H19 2.410 2.259 -0.728
H20 4.275 -1.446 0.789
H21 -0.837 -2.556 0.389
H22 -10.916 5.886 -0.789
H23 2.262 1.665 1.126